**Computed conformers of NS(=O)(=O)[C@H]1CC[C@]23CN(C=O)CN[C@@H]2NC[C@H]13 (isolated molecules, atoms numbered as in the SMILES, hydrogens last, machine-learned potential, ±0.4 kJ/mol)**

conformer: shape | relative energy (kJ/mol)
1: H19-N1-S2-O3 6°; N1-S2-C5-C6 59°; C9-N10-C11-O12 7° | 0.0
2: H19-N1-S2-O3 8°; N1-S2-C5-C6 -180°; C9-N10-C11-O12 -173° | 0.3
3: H19-N1-S2-O3 -135°; N1-S2-C5-C6 -61°; C9-N10-C11-O12 7° | 0.5
4: H19-N1-S2-O3 -124°; N1-S2-C5-C6 179°; C9-N10-C11-O12 7° | 2.3
5: H19-N1-S2-O3 -133°; N1-S2-C5-C6 -62°; C9-N10-C11-O12 6° | 3.6